Conformers of C=CCC/N=C(\Cc1ccco1)OC (calculated, gas phase, atoms numbered as in the SMILES, hydrogens last, machine-learned potential, ±0.4 kJ/mol)

conformer,shape,relative energy (kJ/mol)
1,C1-C2-C3-C4 -118°; C2-C3-C4-N5 -62°; C3-C4-N5-C6 154°; N5-C6-C7-C8 -84°; C6-C7-C8-C9 15°,0.00
2,C1-C2-C3-C4 -116°; C2-C3-C4-N5 -177°; C3-C4-N5-C6 166°; N5-C6-C7-C8 -83°; C6-C7-C8-C9 0°,2.08
3,C1-C2-C3-C4 118°; C2-C3-C4-N5 64°; C3-C4-N5-C6 -145°; N5-C6-C7-C8 -73°; C6-C7-C8-C9 114°,2.44
4,C1-C2-C3-C4 -122°; C2-C3-C4-N5 -63°; C3-C4-N5-C6 179°; N5-C6-C7-C8 96°; C6-C7-C8-C9 99°,2.66
5,C1-C2-C3-C4 1°; C2-C3-C4-N5 -177°; C3-C4-N5-C6 -99°; N5-C6-C7-C8 -84°; C6-C7-C8-C9 4°,3.08